Calculated tautomers (gas phase, 298.15 K, ±0.4 to 0.8 kcal/mol)

tautomer A: tautomer B, ΔH (A to B) (kcal/mol), ΔG (A to B) (kcal/mol), B at equilibrium (%)
COc1ccc(CN(C)C(=O)COC(C)=O)cc1: C=C(O)OCC(=O)N(C)Cc1ccc(OC)cc1, 27.7, 27.8, <1
COc1ccc(CN(C)C(=O)COC(C)=O)cc1: COc1ccc(CN(C)C(O)=COC(C)=O)cc1, 24.0, 23.7, <1
COc1ccc(CN(C)C(=O)COC(C)=O)cc1: C=C(O)OC=C(O)N(C)Cc1ccc(OC)cc1, 50.3, 50.5, <1
CSCC(=O)N(C)C: CSC=C(O)N(C)C, 23.5, 24.5, <1
CSCC(=O)N(C)CBr: CSC=C(O)N(C)CBr, 15.5, 16.4, <1
CSCC(=O)N(C)CC#N: CSC=C(O)N(C)CC#N, 16.7, 17.3, <1